Reaction enthalpies from bond strengths, calculated (isolated molecules, 298.15 K, bond dissociation enthalpies in kcal/mol, ±0.5 kcal/mol):

C=CC1CCCC1C(C)C + S -> C=CC1CCCC1S + CCC; broken C-C in C=CC1CCCC1C(C)C 83.8, S-H in S 90.9; formed C-S in C=CC1CCCC1S 72.9, C-H in CCC 98.4; ΔH 174.7 - 171.3 = 3.4 kcal/mol